Computed conformers (gas phase, atoms numbered as in the SMILES, hydrogens last, ±0.1 kcal/mol)

c1nn[nH]c1SC[C@@H]1CCC[C@H]2NCO[C@@H]12:

| conformer | shape | energy above the lowest (kcal/mol) |
| --- | --- | --- |
| 1 | N4-C5-S6-C7 -10°; C5-S6-C7-C8 -67°; S6-C7-C8-C9 -87°; C7 on C8 equatorial; N13 on C12 axial; O15 on C16 equatorial; hydrogen bond N4-H···O15 1.89 Å | 0.00 |
| 2 | N4-C5-S6-C7 78°; C5-S6-C7-C8 -99°; S6-C7-C8-C9 -163°; C7 on C8 equatorial; N13 on C12 axial; O15 on C16 equatorial; hydrogen bond N4-H···O15 1.85 Å | 1.43 |
| 3 | N4-C5-S6-C7 80°; C5-S6-C7-C8 -96°; S6-C7-C8-C9 -166°; C7 on C8 equatorial; N13 on C12 axial; O15 on C16 equatorial; hydrogen bond N4-H···O15 1.86 Å | 1.46 |
| 4 | N4-C5-S6-C7 -9°; C5-S6-C7-C8 -68°; S6-C7-C8-C9 -91°; hydrogen bond N4-H···O15 1.86 Å | 2.31 |

c1nn[nH]c1SC[C@@H]1CCC[C@H]2NCO[C@H]12:

| conformer | shape | energy above the lowest (kcal/mol) |
| --- | --- | --- |
| 1 | N4-C5-S6-C7 -83°; C5-S6-C7-C8 53°; S6-C7-C8-C9 173°; C7 on C8 axial; N13 on C12 equatorial; O15 on C16 equatorial; hydrogen bond N4-H···O15 1.91 Å | 0.00 |
| 2 | N4-C5-S6-C7 170°; C5-S6-C7-C8 -71°; S6-C7-C8-C9 -82°; C7 on C8 axial; N13 on C12 equatorial; O15 on C16 equatorial | 2.96 |
| 3 | N4-C5-S6-C7 -49°; C5-S6-C7-C8 -58°; S6-C7-C8-C9 -77°; C7 on C8 axial; N13 on C12 equatorial; O15 on C16 equatorial | 3.05 |
| 4 | N4-C5-S6-C7 -121°; C5-S6-C7-C8 85°; S6-C7-C8-C9 -71°; C7 on C8 axial; N13 on C12 equatorial; O15 on C16 equatorial | 3.39 |
| 5 | N4-C5-S6-C7 89°; C5-S6-C7-C8 -177°; S6-C7-C8-C9 -71°; C7 on C8 axial; N13 on C12 equatorial; O15 on C16 equatorial | 3.60 |

c1nnc(C[C@@]23CCCCCC[C@@H]2COO3)[nH]1:

| conformer | shape | energy above the lowest (kcal/mol) |
| --- | --- | --- |
| 1 | N3-C4-C5-C6 -123°; C4-C5-C6-C7 49° | 0.00 |
| 2 | N3-C4-C5-C6 -122°; C4-C5-C6-C7 57° | 3.11 |
| 3 | N3-C4-C5-C6 122°; C4-C5-C6-C7 177°; hydrogen bond N17-H···O16 2.29 Å | 5.24 |
| 4 | N3-C4-C5-C6 97°; C4-C5-C6-C7 -161° | 5.28 |
| 5 | N3-C4-C5-C6 -122°; C4-C5-C6-C7 63° | 5.68 |